## Calculated reaction energies (gas phase, 298.15 K, machine-learned potential, ±1.8 kJ/mol)

reaction: ΔH (kJ/mol)
COC(Cl)Cl + water (O) → COC(O)Cl + hydrogen chloride (Cl): -18.2